Relaxed molecules, computed positions (Å). Atoms in the order of the SMILES, hydrogens last

## O=C(CCC(=O)c1cccs1)c1ccc(F)cc1

{"atoms": ["O", "C", "C", "C", "C", "O", "C", "C", "C", "C", "S", "C", "C", "C", "C", "F", "C", "C", "H", "H", "H", "H", "H", "H", "H", "H", "H", "H", "H"],
 "positions": [[-1.235, -0.365, 0.687], [-0.058, -0.488, 0.957], [0.939, -0.916, -0.101], [0.316, -0.898, -1.482], [0.022, 0.518, -1.933], [0.478, 1.481, -1.346], [-0.811, 0.686, -3.13], [-1.382, -0.273, -3.934], [-2.113, 0.284, -5.009], [-2.081, 1.654, -4.993], [-1.17, 2.27, -3.69], [0.433, -0.247, 2.344], [-0.484, 0.194, 3.302], [-0.085, 0.432, 4.607], [1.245, 0.218, 4.937], [1.638, 0.446, 6.198], [2.18, -0.22, 4.018], [1.763, -0.449, 2.713], [1.802, -0.253, -0.067], [1.29, -1.92, 0.149], [-0.61, -1.472, -1.493], [0.99, -1.349, -2.214], [-1.281, -1.333, -3.756], [-2.638, -0.294, -5.753], [-2.554, 2.329, -5.686], [-1.51, 0.345, 3.0], [-0.775, 0.776, 5.362], [3.204, -0.37, 4.325], [2.488, -0.787, 1.987]]}

Bonds of each atom but hydrogen, with their lengths:
O1: C2 1.214
C2: O1 1.214, C3 1.515, C12 1.491
C3: C2 1.515, C4 1.515, H19 1.089, H20 1.093
C4: C3 1.515, C5 1.515, H21 1.090, H22 1.092
C5: C4 1.515, O6 1.217, C7 1.468
O6: C5 1.217
C7: C5 1.468, C8 1.376, S11 1.718
C8: C7 1.376, C9 1.414, H23 1.080
C9: C8 1.414, C10 1.370, H24 1.079
C10: C9 1.370, S11 1.705, H25 1.077
S11: C7 1.718, C10 1.705
C12: C2 1.491, C13 1.398, C18 1.395
C13: C12 1.398, C14 1.385, H26 1.080
C14: C13 1.385, C15 1.387, H27 1.079
C15: C14 1.387, F16 1.340, C17 1.382
F16: C15 1.340
C17: C15 1.382, C18 1.389, H28 1.080
C18: C12 1.395, C17 1.389, H29 1.080

Angles: O1–C2–C3 121°, O1–C2–C12 121°, C3–C2–C12 119°, C2–C3–C4 111°, C3–C4–C5 111°, C4–C5–O6 122°, C4–C5–C7 117°, O6–C5–C7 121°, C5–C7–C8 129°, C5–C7–S11 119°, C8–C7–S11 111°, C7–C8–C9 113°, C8–C9–C10 112°, C9–C10–S11 112°, C7–S11–C10 92°, C2–C12–C13 118°, C2–C12–C18 122°, C13–C12–C18 119°, C12–C13–C14 121°, C13–C14–C15 118°, C14–C15–F16 119°, C14–C15–C17 123°, F16–C15–C17 119°, C15–C17–C18 118°, C12–C18–C17 121°

## C=CC/C=C/C(=O)COC(F)(F)F

{"atoms": ["C", "C", "C", "C", "C", "C", "O", "C", "O", "C", "F", "F", "F", "H", "H", "H", "H", "H", "H", "H", "H", "H"],
 "positions": [[-3.323, 0.087, -1.325], [-2.541, 0.588, -0.37], [-2.39, -0.014, 0.991], [-1.006, -0.484, 1.315], [0.021, -0.512, 0.458], [1.343, -0.998, 0.901], [1.557, -1.488, 1.99], [2.5, -0.939, -0.087], [2.315, 0.007, -1.147], [2.752, 1.244, -0.873], [2.253, 1.719, 0.275], [2.382, 2.043, -1.855], [4.082, 1.301, -0.762], [-3.906, -0.81, -1.159], [-3.404, 0.562, -2.292], [-1.968, 1.487, -0.569], [-2.679, 0.717, 1.754], [-3.08, -0.854, 1.108], [-0.825, -0.827, 2.328], [-0.086, -0.18, -0.564], [2.582, -1.908, -0.576], [3.421, -0.746, 0.46]]}

Bonds of each atom but hydrogen, with their lengths:
C1: C2 1.332, H14 1.083, H15 1.080
C2: C1 1.332, C3 1.496, H16 1.084
C3: C2 1.496, C4 1.497, H17 1.095, H18 1.093
C4: C3 1.497, C5 1.338, H19 1.085
C5: C4 1.338, C6 1.477, H20 1.080
C6: C5 1.477, O7 1.213, C8 1.523
O7: C6 1.213
C8: C6 1.523, O9 1.433, H21 1.088, H22 1.088
O9: C8 1.433, C10 1.340
C10: O9 1.340, F11 1.339, F12 1.319, F13 1.336
F11: C10 1.339
F12: C10 1.319
F13: C10 1.336

Angles: C1–C2–C3 124°, C2–C3–C4 115°, C3–C4–C5 125°, C4–C5–C6 120°, C5–C6–O7 124°, C5–C6–C8 118°, O7–C6–C8 118°, C6–C8–O9 114°, C8–O9–C10 115°, O9–C10–F11 112°, O9–C10–F12 108°, O9–C10–F13 112°, F11–C10–F12 109°, F11–C10–F13 107°, F12–C10–F13 108°

C4=C5 E: C3 and C6 on opposite sides

## Cc1ccc([C@@H](O)CC(=O)CCN)cc1

{"atoms": ["C", "C", "C", "C", "C", "C", "O", "C", "C", "O", "C", "C", "N", "C", "C", "H", "H", "H", "H", "H", "H", "H", "H", "H", "H", "H", "H", "H", "H", "H", "H", "H"],
 "positions": [[5.348, 0.98, 1.12], [3.884, 0.641, 1.08], [3.427, -0.531, 0.483], [2.071, -0.838, 0.458], [1.136, 0.023, 1.025], [-0.332, -0.296, 0.941], [-1.014, 0.395, 1.969], [-0.883, 0.1, -0.427], [-2.345, -0.238, -0.608], [-3.034, -0.611, 0.325], [-2.913, -0.071, -1.995], [-4.381, -0.44, -2.096], [-4.55, -1.875, -1.88], [1.586, 1.197, 1.626], [2.942, 1.497, 1.652], [5.549, 1.908, 0.585], [5.945, 0.192, 0.664], [5.69, 1.112, 2.147], [4.138, -1.218, 0.043], [1.74, -1.763, 0.001], [-0.464, -1.376, 1.066], [-1.935, 0.123, 1.893], [-0.31, -0.376, -1.226], [-0.764, 1.179, -0.564], [-2.746, 0.969, -2.292], [-2.325, -0.689, -2.678], [-4.953, 0.176, -1.394], [-4.729, -0.204, -3.1], [-4.441, -2.077, -0.895], [-5.484, -2.159, -2.138], [0.868, 1.861, 2.085], [3.276, 2.409, 2.129]]}

Bonds of each atom but hydrogen, with their lengths:
C1: C2 1.503, H16 1.090, H17 1.089, H18 1.090
C2: C1 1.503, C3 1.392, C15 1.395
C3: C2 1.392, C4 1.391, H19 1.082
C4: C3 1.391, C5 1.392, H20 1.084
C5: C4 1.392, C6 1.505, C14 1.394
C6: C5 1.505, O7 1.414, C8 1.527, H21 1.095
O7: C6 1.414, H22 0.963
C8: C6 1.527, C9 1.511, H23 1.092, H24 1.094
C9: C8 1.511, O10 1.218, C11 1.508
O10: C9 1.218
C11: C9 1.508, C12 1.517, H25 1.094, H26 1.093
C12: C11 1.517, N13 1.461, H27 1.095, H28 1.088
N13: C12 1.461, H29 1.011, H30 1.010
C14: C5 1.394, C15 1.389, H31 1.080
C15: C2 1.395, C14 1.389, H32 1.082

Angles: C1–C2–C3 121°, C1–C2–C15 121°, C3–C2–C15 118°, C2–C3–C4 121°, C3–C4–C5 121°, C4–C5–C6 120°, C4–C5–C14 119°, C6–C5–C14 121°, C5–C6–O7 109°, C5–C6–C8 110°, O7–C6–C8 111°, C6–C8–C9 113°, C8–C9–O10 122°, C8–C9–C11 117°, O10–C9–C11 122°, C9–C11–C12 114°, C11–C12–N13 110°, C5–C14–C15 120°, C2–C15–C14 121°

C6 [C@@H]: H21, O7, C8 clockwise seen from C5